**Computed reaction energies (isolated molecules, 298.15 K, from a machine-learned potential, ±3 kJ/mol)**

{"reaction": "NCC1CN(C=O)CCO1 + chlorine, ClCl -> NC(Cl)C1CN(C=O)CCO1 + hydrogen chloride, Cl", "type": "chlorination of a saturated carbon", "reaction_enthalpy_kj_per_mol": -141.9, "delta_g_kj_per_mol": -138.7}
{"reaction": "NCC1CN(C=O)CCO1 + chlorine, ClCl -> NCC1CN(C=O)CC(Cl)O1 + hydrogen chloride, Cl", "type": "chlorination of a saturated carbon", "reaction_enthalpy_kj_per_mol": -135.8, "delta_g_kj_per_mol": -133.2}
{"reaction": "NCC1CN(C=O)CCO1 + methane, C -> CC1CN(C=O)CCO1 + methylamine, CN", "type": "exchange of groups with methane", "reaction_enthalpy_kj_per_mol": 19.3, "delta_g_kj_per_mol": 10.3}
{"reaction": "NCC1CN(C=O)CCO1 + hydrogen peroxide, OO -> NCC1CN(C(=O)O)CCO1 + water, O", "type": "oxidation of the C(=O)-H group with hydrogen peroxide", "reaction_enthalpy_kj_per_mol": -344.0, "delta_g_kj_per_mol": -338.7}
{"reaction": "CC(=O)Nc1cccc2cc(C(C)(C)C)[nH]c12 + chlorine, ClCl -> CC(=O)Nc1cccc2cc(C(C)(C)CCl)[nH]c12 + hydrogen chloride, Cl", "type": "chlorination of a saturated carbon", "reaction_enthalpy_kj_per_mol": -118.9, "delta_g_kj_per_mol": -116.0}
{"reaction": "CC(=O)Nc1cccc2cc(C(C)(C)C)[nH]c12 + methane, C -> ethane, CC + CC(C)(C)c1cc2cccc(NC=O)c2[nH]1", "type": "exchange of groups with methane", "reaction_enthalpy_kj_per_mol": 36.6, "delta_g_kj_per_mol": 35.7}
{"reaction": "CC(=O)Nc1cccc2cc(C(C)(C)C)[nH]c12 + nitric acid, O[N+](=O)[O-] -> CC(=O)Nc1c([N+](=O)[O-])ccc2cc(C(C)(C)C)[nH]c12 + water, O", "type": "nitration of the aromatic ring with nitric acid", "reaction_enthalpy_kj_per_mol": -137.6, "delta_g_kj_per_mol": -129.4}
{"reaction": "CC(=O)Nc1cccc2cc(C(C)(C)C)[nH]c12 + chlorine, ClCl -> CC(=O)Nc1cccc2c(Cl)c(C(C)(C)C)[nH]c12 + hydrogen chloride, Cl", "type": "chlorination of the aromatic ring", "reaction_enthalpy_kj_per_mol": -113.7, "delta_g_kj_per_mol": -110.8}